**Conformers (calculated, gas phase, atoms numbered as in the SMILES, hydrogens last, from a machine-learned potential, ±0.1 kcal/mol)**

**O=C(CCCl)Cc1ccccc1**

conformer: shape, ΔE (kcal/mol)
- 1: O1-C2-C3-C4 -1°; C2-C3-C4-Cl5 -179°; O1-C2-C6-C7 112°; C2-C6-C7-C8 -68°, 0.00
- 2: O1-C2-C3-C4 -25°; C2-C3-C4-Cl5 -71°; O1-C2-C6-C7 113°; C2-C6-C7-C8 122°, 0.24
- 3: O1-C2-C3-C4 -30°; C2-C3-C4-Cl5 -72°; O1-C2-C6-C7 -126°; C2-C6-C7-C8 68°, 0.26
- 4: O1-C2-C3-C4 61°; C2-C3-C4-Cl5 66°; O1-C2-C6-C7 116°; C2-C6-C7-C8 115°, 0.35
- 5: O1-C2-C3-C4 -60°; C2-C3-C4-Cl5 177°; O1-C2-C6-C7 109°; C2-C6-C7-C8 106°, 0.69

**O=C(CCF)c1ccncc1**

- 1: O1-C2-C3-C4 0°; C2-C3-C4-F5 180°; O1-C2-C6-C7 0°, 0.00
- 2: O1-C2-C3-C4 -14°; C2-C3-C4-F5 -73°; O1-C2-C6-C7 -173°, 0.69
- 3: O1-C2-C3-C4 77°; C2-C3-C4-F5 68°; O1-C2-C6-C7 16°, 0.90
- 4: O1-C2-C3-C4 113°; C2-C3-C4-F5 -59°; O1-C2-C6-C7 -17°, 2.02

**O=C(CCO)CC(F)(F)F**

- 1: O1-C2-C3-C4 -1°; C2-C3-C4-O5 -63°; C3-C4-O5-H15 71°; O1-C2-C6-C7 -134°; C2-C6-C7-F8 -71°; hydrogen bond O5-H···O1 2.22 Å, 0.00
- 2: O1-C2-C3-C4 0°; C2-C3-C4-O5 -64°; C3-C4-O5-H15 70°; O1-C2-C6-C7 -4°; C2-C6-C7-F8 -60°; hydrogen bond O5-H···O1 2.22 Å, 0.63
- 3: O1-C2-C3-C4 77°; C2-C3-C4-O5 62°; C3-C4-O5-H15 -177°; O1-C2-C6-C7 104°; C2-C6-C7-F8 62°, 1.80
- 4: O1-C2-C3-C4 128°; C2-C3-C4-O5 -47°; C3-C4-O5-H15 -63°; O1-C2-C6-C7 119°; C2-C6-C7-F8 -53°, 2.04
- 5: O1-C2-C3-C4 5°; C2-C3-C4-O5 -179°; C3-C4-O5-H15 -179°; O1-C2-C6-C7 -94°; C2-C6-C7-F8 177°, 2.50

**O=C(CCO)Cc1ccccc1**

- 1: O1-C2-C3-C4 9°; C2-C3-C4-O5 -64°; C3-C4-O5-H17 65°; O1-C2-C6-C7 -102°; C2-C6-C7-C8 66°; hydrogen bond O5-H···O1 2.14 Å, 0.00
- 2: O1-C2-C3-C4 10°; C2-C3-C4-O5 -65°; C3-C4-O5-H17 64°; O1-C2-C6-C7 123°; C2-C6-C7-C8 109°; hydrogen bond O5-H···O1 2.13 Å, 0.40
- 3: O1-C2-C3-C4 2°; C2-C3-C4-O5 -63°; C3-C4-O5-H17 68°; O1-C2-C6-C7 -7°; C2-C6-C7-C8 85°; hydrogen bond O5-H···O1 2.19 Å, 1.34
- 4: O1-C2-C3-C4 -10°; C2-C3-C4-O5 180°; C3-C4-O5-H17 180°; O1-C2-C6-C7 101°; C2-C6-C7-C8 -66°, 2.70
- 5: O1-C2-C3-C4 131°; C2-C3-C4-O5 -50°; C3-C4-O5-H17 -60°; O1-C2-C6-C7 120°; C2-C6-C7-C8 -59°, 2.87

**O=C(CCc1ccccc1)[C@@H]1CO1**

- 1: O1-C2-C3-C4 52°; C2-C3-C4-C5 67°; C3-C4-C5-C6 83°; O1-C2-C11-C12 -129°, 0.00
- 2: O1-C2-C3-C4 10°; C2-C3-C4-C5 -179°; C3-C4-C5-C6 92°; O1-C2-C11-C12 -126°, 1.56
- 3: O1-C2-C3-C4 3°; C2-C3-C4-C5 -179°; C3-C4-C5-C6 -104°; O1-C2-C11-C12 -127°, 1.62
- 4: O1-C2-C3-C4 82°; C2-C3-C4-C5 62°; C3-C4-C5-C6 86°; O1-C2-C11-C12 43°, 3.23

**O=C(CCc1ccccc1)OC(F)(F)F**

- 1: O1-C2-C3-C4 24°; C2-C3-C4-C5 71°; C3-C4-C5-C6 78°; O1-C2-O11-C12 2°; C2-O11-C12-F13 61°, 0.00
- 2: O1-C2-C3-C4 0°; C2-C3-C4-C5 180°; C3-C4-C5-C6 89°; O1-C2-O11-C12 0°; C2-O11-C12-F13 -180°, 0.20
- 3: O1-C2-C3-C4 59°; C2-C3-C4-C5 63°; C3-C4-C5-C6 85°; O1-C2-O11-C12 -2°; C2-O11-C12-F13 -179°, 0.33
- 4: O1-C2-C3-C4 128°; C2-C3-C4-C5 -57°; C3-C4-C5-C6 104°; O1-C2-O11-C12 -2°; C2-O11-C12-F13 -179°, 0.53